**Enthalpies of isomers of C6H8O4 (calculated, isolated molecules, 298.15 K, machine-learned potential, ±0.8 kJ/mol)**

| isomer | relative enthalpy (kJ/mol) |
| --- | --- |
| COC(=O)/C(C)=C/C(=O)O | 0 |
| COC(=O)/C(C)=C\C(=O)O | 8 |